Relaxed molecules: calculated positions (Å); atoms in the order of the SMILES, hydrogens last

atom x y z
C1 2.578 2.271 3.299
C2 2.309 2.035 2.148
C3 1.931 1.741 0.767
C4 0.433 1.493 0.626
C5 -0.031 0.964 -0.717
C6 -0.461 -0.190 -0.184
N7 -1.072 -1.338 -0.663
C8 -1.398 -1.530 -1.984
C9 -2.107 -2.824 -2.288
O10 -1.150 -0.697 -2.831
C11 -0.072 0.143 1.231
H12 2.830 2.486 4.308
H13 2.471 0.858 0.419
H14 2.230 2.571 0.125
H15 -0.122 2.356 0.998
H16 -0.024 1.364 -1.717
H17 -1.287 -2.063 -0.003
H18 -1.934 -3.589 -1.534
H19 -3.176 -2.629 -2.350
H20 -1.772 -3.183 -3.257
H21 0.719 -0.471 1.665
H22 -0.893 0.233 1.942

SMILES: C#CC[C@H]1C=C(NC(C)=O)C1

atom x y z
C1 -0.936 -3.595 0.057
C2 -0.700 -2.531 -0.982
O3 -1.565 -2.201 -1.769
C4 0.642 -1.891 -0.965
C5 1.047 -1.023 -2.119
C6 0.723 -0.360 -0.818
C7 -0.499 0.452 -0.674
C8 -0.634 1.511 0.132
C9 0.374 2.084 1.040
C10 0.408 3.584 1.212
C11 -0.099 2.720 2.325
H12 -0.222 -4.409 -0.074
H13 -1.950 -3.976 -0.028
H14 -0.775 -3.179 1.051
H15 1.412 -2.437 -0.439
H16 2.077 -1.058 -2.436
H17 0.305 -0.933 -2.900
H18 1.574 -0.044 -0.232
H19 -1.340 0.156 -1.287
H20 -1.590 2.026 0.126
H21 1.331 1.585 1.088
H22 1.371 4.054 1.330
H23 -0.314 4.154 0.648
H24 0.520 2.602 3.200
H25 -1.162 2.710 2.512

SMILES: CC(=O)[C@H]1C[C@H]1/C=C\C1CC1

atom x y z
N1 -0.581 5.038 -2.595
C2 -0.336 3.972 -2.213
C3 -0.036 2.651 -1.740
C4 -0.003 2.393 -0.367
C5 0.287 1.117 0.087
C6 0.539 0.079 -0.814
C7 0.817 -1.323 -0.325
C8 1.961 -1.366 0.677
C9 1.528 -1.513 1.946
C10 0.083 -1.623 1.935
C11 -0.983 -1.242 2.674
C12 -2.146 -1.181 1.780
C13 -1.783 -1.485 0.512
C14 -0.347 -1.908 0.524
C15 0.505 0.351 -2.180
C16 0.221 1.627 -2.649
H17 -0.203 3.192 0.331
H18 0.314 0.921 1.150
H19 1.031 -1.945 -1.195
H20 2.990 -1.235 0.378
H21 2.154 -1.491 2.826
H22 -0.987 -0.944 3.711
H23 -3.143 -0.919 2.100
H24 -2.447 -1.557 -0.335
H25 -0.327 -2.996 0.380
H26 0.698 -0.444 -2.888
H27 0.195 1.832 -3.709

SMILES: N#Cc1ccc([C@H]2C=CC3=CC=C[C@H]32)cc1

atom x y z
C1 3.311 -0.866 -2.328
C2 2.583 -1.144 -1.249
C3 1.705 -0.141 -0.556
N4 2.168 0.026 0.809
C5 1.739 1.135 1.535
C6 0.725 1.955 1.231
C7 0.291 3.059 2.149
N8 -1.035 2.886 2.750
C9 0.262 -0.613 -0.606
C10 -0.510 -0.327 -1.728
C11 -1.820 -0.776 -1.822
C12 -2.362 -1.524 -0.783
C13 -3.789 -1.979 -0.836
F14 -4.279 -1.965 -2.080
F15 -4.586 -1.195 -0.094
F16 -3.932 -3.223 -0.365
C17 -1.599 -1.819 0.342
C18 -0.291 -1.363 0.428
H19 3.920 -1.620 -2.804
H20 3.308 0.123 -2.765
H21 2.587 -2.141 -0.822
H22 1.764 0.812 -1.101
H23 3.156 -0.152 0.907
H24 2.294 1.288 2.453
H25 0.143 1.807 0.328
H26 0.278 4.011 1.617
H27 1.016 3.163 2.958
H28 -1.742 2.882 2.025
H29 -1.085 1.975 3.190
H30 -0.084 0.254 -2.536
H31 -2.416 -0.549 -2.694
H32 -2.027 -2.402 1.145
H33 0.308 -1.574 1.304

SMILES: C=C[C@H](N/C=C/CN)c1ccc(C(F)(F)F)cc1